## Conformers of O=C(C[C@H]1CO1)SCF (calculated, gas phase, atoms numbered as in the SMILES, hydrogens last, ±0.4 kJ/mol)

conformer: shape | energy above the lowest (kJ/mol)
1: O1-C2-C3-C4 -38°; C2-C3-C4-C5 -150°; O1-C2-S7-C8 -4°; C2-S7-C8-F9 -90° | 0.0
2: O1-C2-C3-C4 56°; C2-C3-C4-C5 94°; O1-C2-S7-C8 3°; C2-S7-C8-F9 92° | 0.8
3: O1-C2-C3-C4 -78°; C2-C3-C4-C5 88°; O1-C2-S7-C8 2°; C2-S7-C8-F9 177° | 13.5
4: O1-C2-C3-C4 68°; C2-C3-C4-C5 -32°; O1-C2-S7-C8 -1°; C2-S7-C8-F9 -179° | 13.5
5: O1-C2-C3-C4 107°; C2-C3-C4-C5 -143°; O1-C2-S7-C8 -4°; C2-S7-C8-F9 -179° | 16.3